## Vibrations of CN[C@H](C)OC1CCCC1, C8H17NO, calculated (gas phase, harmonic)

Harmonic vibrations (cm^-1): 44, 56, 62, 129, 154, 198, 230, 234, 276, 347, 373, 442, 526, 534, 649, 697, 761, 811, 815, 870, 893, 905, 917, 935, 970, 1019, 1044, 1050, 1075, 1090, 1096, 1120, 1159, 1183, 1199, 1215, 1242, 1255, 1272, 1318, 1318, 1323, 1355, 1362, 1365, 1374, 1408, 1420, 1455, 1479, 1487, 1492, 1495, 1497, 1499, 1514, 1521, 1535, 3006, 3015, 3024, 3045, 3045, 3056, 3064, 3074, 3079, 3095, 3104, 3114, 3123, 3123, 3127, 3141, 3522
Zero-point energy: 155.6 kcal/mol
Entropy at 298.15 K (vibrations below 60 cm^-1 counted as 60): 436.9 J/(mol K)
Rotational constants (GHz): 2.286, 0.848, 0.719